Enthalpies of isomers (computed, isolated molecules, 298.15 K):

**C11H14O5 (±3 kJ/mol)**

isomer,ΔH relative to the lowest isomer listed (kJ/mol)
C[C@H](Cc1ccco1)OC(=O)CCC(=O)O,0
COc1ccc([C@H](O)[C@H](O)CC(=O)O)cc1,24
COC(=O)C[C@H](C)OC(=O)Cc1ccco1,51
COC(=O)C[C@](O)(OC)Oc1ccccc1,56
COC(=O)c1oc(OC(C)=O)cc1C(C)C,56
O=C(O)CCOCOCOc1ccccc1,86
COc1ccc(COCOCC(=O)O)cc1,121

**C17H25N3O4 (±4 kJ/mol)**

isomer,ΔH relative to the lowest isomer listed (kJ/mol)
CN(CC(=O)O)[C@]1(C(=O)Oc2ncc[nH]2)CCC[C@@H]2CCCC[C@@H]21,0
CO[C@]1(OC(=O)[C@H]2CCc3cnccc3NC2)CCC[C@@](C)(O)N1,19
COc1cc(C(=O)O)cc(C(=O)N[C@H]2CCC[C@@H](N(C)C)CN2)c1,66
CCN(O[C@H](COCO)COc1ccnc(C)c1)c1ccc(C)[nH]1,329

**C12H18N4O6S2 (±1.4 kJ/mol)**

isomer,ΔH relative to the lowest isomer listed (kJ/mol)
CS[C@]1(S(=O)(=O)c2nonc2C(=O)OCNC(C)=O)CN[C@H](C)C1,0
CS[C@]1(S(=O)(=O)c2nonc2C(=O)OCNC(C)=O)CN[C@@H](C)C1,7

**C8H9NO2 (±0.9 kJ/mol)**

isomer,ΔH relative to the lowest isomer listed (kJ/mol)
c1nc2c(o1)O[C@H]1CCC[C@@H]21,0
c1nc2c(o1)O[C@H]1CCC[C@H]21,71

**C7H11F2NO2 (±0.9 kJ/mol)**

isomer,ΔH relative to the lowest isomer listed (kJ/mol)
O=[N+]([O-])[C@@H]1CC[C@@H](C(F)F)CC1,0
O=[N+]([O-])[C@@H]1CC[C@H](C(F)F)CC1,10

**C7H13NO4 (±2 kJ/mol)**

isomer,ΔH relative to the lowest isomer listed (kJ/mol)
CC(=O)CC[C@](N)(O)OC(C)=O,0
CN(CCO)C(=O)CCC(=O)O,24
CC[C@H](N)C(=O)OCOC(C)=O,35
COCN(C)C(=O)CCC(=O)O,53
CC(=O)CCOCOCC(N)=O,106
CC(=O)N[C@H](O)[C@@H](O)C[C@H]1CO1,147
CO[C@](O)(CNC(C)=O)[C@@H]1CO1,181
COC/C=N\OC(=O)CCCO,309